Conformers of CS[C@H]1CO[C@H](OC(=O)c2cc(C(F)(F)F)ncn2)SC1, calculated (gas phase, atoms numbered as in the SMILES, hydrogens last, from a machine-learned potential, ±0.1 kcal/mol)

| conformer | shape | relative energy (kcal/mol) |
| --- | --- | --- |
| 1 | C1-S2-C3-C4 76°; O5-C6-O7-C8 83°; C6-O7-C8-O9 2°; O7-C8-C10-C11 174°; C11-C12-C13-F14 -3°; S2 on C3 equatorial; O7 on C6 equatorial | 0.00 |
| 2 | C1-S2-C3-C4 -56°; O5-C6-O7-C8 166°; C6-O7-C8-O9 0°; O7-C8-C10-C11 177°; C11-C12-C13-F14 -116° | 0.54 |
| 3 | C1-S2-C3-C4 159°; O5-C6-O7-C8 88°; C6-O7-C8-O9 5°; O7-C8-C10-C11 -172°; C11-C12-C13-F14 -120° | 0.83 |
| 4 | C1-S2-C3-C4 -63°; O5-C6-O7-C8 82°; C6-O7-C8-O9 4°; O7-C8-C10-C11 175°; C11-C12-C13-F14 177°; S2 on C3 equatorial; O7 on C6 equatorial | 1.51 |